One bond to hydrogen stretched or pressed, calculated positions (Å) and forces (kcal/mol/Å, ±0.2). Atoms in the order of the SMILES, hydrogens last

| molecule | bond | relaxed length (Å) | length (Å) | force on H, away from its neighbour (kcal/mol/Å) | energy above the relaxed shape (kcal/mol) |
| --- | --- | --- | --- | --- | --- |
| C=C(C)[C@H]1C=C[C@H](Cc2ccccc2)C=C1 | C11–H29 | 1.081 | 1.405 | -109.5 | 23.9 |
| C/C(=C/Br)Oc1ccccc1 | C7–H16 | 1.080 | 0.993 | 90.9 | 3.6 |

C=C(C)[C@H]1C=C[C@H](Cc2ccccc2)C=C1

| atom | x (Å) | y (Å) | z (Å) | Fx (kcal/mol/Å) | Fy (kcal/mol/Å) | Fz (kcal/mol/Å) |
| --- | --- | --- | --- | --- | --- | --- |
| C1 | 0.463 | -4.937 | 0.649 | 0.3 | -0.2 | -0.8 |
| C2 | 0.342 | -3.640 | 0.938 | 0.0 | 0.7 | 0.6 |
| C3 | -0.207 | -3.156 | 2.247 | 0.0 | -0.2 | -0.1 |
| C4 | 0.768 | -2.574 | -0.057 | -0.1 | -0.8 | -0.6 |
| C5 | -0.399 | -1.716 | -0.456 | -0.1 | 1.3 | 0.5 |
| C6 | -0.460 | -0.397 | -0.266 | -0.2 | -1.2 | -0.2 |
| C7 | 0.645 | 0.414 | 0.340 | 0.4 | -0.3 | -0.1 |
| C8 | 1.075 | 1.567 | -0.593 | 0.4 | -0.5 | -1.1 |
| C9 | -0.021 | 2.566 | -0.837 | -1.5 | 2.2 | 1.2 |
| C10 | -0.763 | 2.552 | -2.018 | -2.7 | -2.5 | -8.5 |
| C11 | -1.799 | 3.458 | -2.220 | -48.7 | -2.1 | -79.6 |
| C12 | -2.109 | 4.394 | -1.240 | -6.2 | 1.8 | -7.0 |
| C13 | -1.375 | 4.419 | -0.059 | 1.6 | -1.6 | -0.1 |
| C14 | -0.341 | 3.512 | 0.138 | 0.5 | -0.2 | 0.7 |
| C15 | 1.833 | -0.432 | 0.686 | 0.0 | 0.6 | 0.4 |
| C16 | 1.895 | -1.750 | 0.497 | 0.9 | -0.4 | 0.0 |
| H17 | 0.863 | -5.264 | -0.303 | -0.1 | 0.0 | 0.2 |
| H18 | 0.166 | -5.700 | 1.354 | -0.1 | -0.3 | 0.2 |
| H19 | -0.459 | -3.990 | 2.898 | -0.1 | 0.0 | -0.1 |
| H20 | -1.101 | -2.551 | 2.088 | 0.0 | 0.0 | 0.1 |
| H21 | 0.519 | -2.520 | 2.756 | 0.0 | 0.0 | 0.0 |
| H22 | 1.129 | -3.105 | -0.944 | 0.0 | 0.2 | 0.2 |
| H23 | -1.240 | -2.231 | -0.907 | 0.0 | 0.1 | -0.1 |
| H24 | -1.347 | 0.144 | -0.575 | -0.1 | 0.1 | 0.0 |
| H25 | 0.269 | 0.882 | 1.259 | -0.1 | 0.2 | 0.1 |
| H26 | 1.932 | 2.070 | -0.140 | -0.1 | 0.2 | 0.0 |
| H27 | 1.414 | 1.140 | -1.539 | -0.2 | 0.1 | 0.5 |
| H28 | -0.525 | 1.825 | -2.784 | 0.1 | 0.3 | 0.6 |
| H29 | -2.530 | 3.426 | -3.419 | 57.0 | 2.6 | 93.5 |
| H30 | -2.912 | 5.100 | -1.397 | 0.3 | -0.1 | 0.4 |
| H31 | -1.605 | 5.148 | 0.706 | -0.3 | -0.1 | -0.6 |
| H32 | 0.230 | 3.540 | 1.057 | -0.1 | 0.1 | 0.0 |
| H33 | 2.692 | 0.086 | 1.099 | -0.2 | -0.1 | -0.2 |
| H34 | 2.797 | -2.289 | 0.766 | -0.5 | 0.2 | -0.1 |

C/C(=C/Br)Oc1ccccc1

| atom | x (Å) | y (Å) | z (Å) | Fx (kcal/mol/Å) | Fy (kcal/mol/Å) | Fz (kcal/mol/Å) |
| --- | --- | --- | --- | --- | --- | --- |
| C1 | -1.564 | 1.850 | -0.598 | -0.2 | 0.1 | 0.5 |
| C2 | -1.625 | 0.955 | 0.597 | 0.5 | -0.1 | 0.0 |
| C3 | -2.761 | 0.516 | 1.136 | -0.5 | -0.1 | 0.3 |
| Br4 | -2.807 | -0.611 | 2.632 | 0.0 | 0.2 | -0.3 |
| O5 | -0.423 | 0.674 | 1.199 | 0.3 | 0.1 | -0.2 |
| C6 | 0.482 | -0.073 | 0.479 | 0.3 | -1.2 | -1.3 |
| C7 | 1.827 | 0.140 | 0.758 | -22.6 | -61.1 | -58.6 |
| C8 | 2.785 | -0.621 | 0.102 | -0.9 | -0.6 | -0.9 |
| C9 | 2.407 | -1.581 | -0.832 | 0.9 | 0.0 | 0.1 |
| C10 | 1.059 | -1.781 | -1.100 | -0.1 | -0.9 | -0.7 |
| C11 | 0.087 | -1.033 | -0.443 | -0.5 | 0.5 | 0.4 |
| H12 | -1.047 | 2.772 | -0.334 | -0.2 | 0.1 | -0.1 |
| H13 | -2.563 | 2.090 | -0.950 | -0.2 | -0.2 | -0.2 |
| H14 | -1.011 | 1.375 | -1.407 | 0.3 | -0.1 | -0.2 |
| H15 | -3.725 | 0.796 | 0.746 | 0.3 | -0.1 | 0.1 |
| H16 | 2.078 | 0.831 | 1.426 | 23.4 | 63.1 | 61.1 |
| H17 | 3.832 | -0.458 | 0.318 | -0.2 | 0.0 | 0.1 |
| H18 | 3.157 | -2.169 | -1.340 | -0.3 | 0.0 | -0.2 |
| H19 | 0.755 | -2.532 | -1.816 | 0.2 | 0.4 | 0.3 |
| H20 | -0.964 | -1.201 | -0.631 | -0.5 | -0.1 | -0.2 |